**Conformers, computed (gas phase, atoms numbered as in the SMILES, hydrogens last, ±0.1 kcal/mol)**

**O=C(N[C@@H]1CC[C@H]2CCC[C@H]21)c1ccccc1**

conformer: shape | relative energy (kcal/mol)
1: O1-C2-N3-C4 -4°; C2-N3-C4-C5 -78°; O1-C2-C12-C13 23° | 0.00
2: O1-C2-N3-C4 2°; C2-N3-C4-C5 -149°; O1-C2-C12-C13 -24° | 0.11
3: O1-C2-N3-C4 -1°; C2-N3-C4-C5 62°; O1-C2-C12-C13 -154° | 1.49
4: O1-C2-N3-C4 -5°; C2-N3-C4-C5 -78°; O1-C2-C12-C13 22° | 1.62
5: O1-C2-N3-C4 -2°; C2-N3-C4-C5 63°; O1-C2-C12-C13 -153° | 3.00

**O=C(N[C@@H]1CC[C@@H]2CCC[C@@H]2C1)[C@@H]1C[C@@H]2NCC[C@H]2S1**

1: O1-C2-N3-C4 3°; C2-N3-C4-C5 -157°; O1-C2-C13-C14 -67° | 0.00
2: O1-C2-N3-C4 3°; C2-N3-C4-C5 -156°; O1-C2-C13-C14 -67° | 0.51
3: O1-C2-N3-C4 9°; C2-N3-C4-C5 -161°; O1-C2-C13-C14 27° | 0.89
4: O1-C2-N3-C4 2°; C2-N3-C4-C5 -157°; O1-C2-C13-C14 -65° | 0.97
5: O1-C2-N3-C4 9°; C2-N3-C4-C5 -162°; O1-C2-C13-C14 29° | 1.46